Reaction energies (calculated, isolated molecules, 298.15 K, ±0.03 eV):

reaction	type	ΔH (eV)
c1cc2ccoc2nn1 + ClCl → Clc1cc2ccoc2nn1 + Cl	chlorination of the aromatic ring	-1.227
c1cc2ccoc2nn1 + ClCl → Clc1cc2ccnnc2o1 + Cl	chlorination of the aromatic ring	-1.147